**Vibrations (computed, gas phase, harmonic)**

COc1ccc([C@@H]2CC[C@H](C(C)(C)C)C2=O)cc1, C16H22O2:

Harmonic vibrations (cm^-1): 24, 42, 62, 68, 108, 127, 171, 180, 216, 238, 253, 259, 270, 283, 297, 317, 326, 352, 375, 378, 403, 424, 428, 480, 511, 524, 546, 582, 619, 641, 672, 719, 734, 793, 826, 830, 832, 861, 897, 930, 948, 951, 954, 961, 964, 978, 1001, 1031, 1036, 1044, 1070, 1082, 1092, 1136, 1150, 1176, 1183, 1188, 1203, 1210, 1213, 1224, 1261, 1264, 1282, 1294, 1305, 1313, 1326, 1337, 1346, 1353, 1362, 1401, 1405, 1430, 1449, 1480, 1484, 1490, 1495, 1500, 1507, 1510, 1513, 1516, 1518, 1526, 1554, 1626, 1661, 1782, 3004, 3022, 3024, 3026, 3031, 3048, 3060, 3079, 3090, 3093, 3099, 3103, 3106, 3109, 3110, 3115, 3140, 3159, 3185, 3191, 3207, 3219
Zero-point energy: 9.479 eV
Entropy at 298.15 K (vibrations below 60 cm^-1 counted as 60): 554.6 J/(mol K)
Rotational constants (GHz): 0.740, 0.247, 0.234

COC(=O)N1C[C@@H](S)CC1=O, C6H9NO3S:

Harmonic vibrations (cm^-1): 47, 72, 108, 129, 150, 164, 212, 244, 248, 308, 332, 394, 436, 469, 591, 613, 706, 793, 799, 821, 897, 925, 977, 993, 1061, 1079, 1132, 1186, 1188, 1206, 1227, 1239, 1257, 1275, 1325, 1336, 1374, 1398, 1470, 1484, 1498, 1509, 1528, 1779, 1825, 2694, 3045, 3051, 3070, 3073, 3146, 3150, 3154, 3187
Zero-point energy: 4.177 eV
Entropy at 298.15 K (vibrations below 60 cm^-1 counted as 60): 442.9 J/(mol K)
Rotational constants (GHz): 2.196, 0.524, 0.431

CCc1cnc2c(OC)cc(Cl)c(CN)c2c1F, C13H14ClFN2O:

Harmonic vibrations (cm^-1): 40, 49, 66, 68, 98, 118, 162, 178, 186, 198, 215, 230, 274, 282, 297, 312, 339, 346, 354, 390, 414, 438, 501, 518, 565, 571, 576, 649, 661, 706, 721, 741, 791, 800, 824, 852, 890, 894, 928, 949, 954, 1012, 1058, 1089, 1094, 1101, 1140, 1172, 1182, 1202, 1218, 1246, 1267, 1282, 1313, 1337, 1363, 1376, 1378, 1389, 1407, 1415, 1441, 1474, 1486, 1498, 1507, 1508, 1514, 1514, 1515, 1542, 1613, 1634, 1658, 1666, 3023, 3043, 3055, 3093, 3097, 3106, 3124, 3127, 3149, 3150, 3165, 3237, 3504, 3592
Zero-point energy: 6.895 eV
Entropy at 298.15 K (vibrations below 60 cm^-1 counted as 60): 554.1 J/(mol K)
Rotational constants (GHz): 0.500, 0.309, 0.198